Calculated electron affinities of radicals (gas phase, 298.15 K, machine-learned potential, ±2 kJ/mol):

radical	anion	electron affinity (kJ/mol)
CC(C)[C](O)C(=O)OCC(F)(F)F	CC(C)[C-](O)C(=O)OCC(F)(F)F	151
CC(C)C([O])C(=O)OCC(F)(F)F	CC(C)C([O-])C(=O)OCC(F)(F)F	261